Computed bonds broken and formed (gas phase, 298.15 K, bond dissociation enthalpies in kcal/mol, from a machine-learned potential, ±0.5 kcal/mol):

O=c1cc(C(F)(F)F)oc2ccccc12 + ClCl (chlorine) → O=c1cc(C(F)(F)F)oc2ccc(Cl)cc12 + Cl (hydrogen chloride); broken C-H in O=c1cc(C(F)(F)F)oc2ccccc12 113.8, Cl-Cl in ClCl (chlorine) 57.8; formed C-Cl in O=c1cc(C(F)(F)F)oc2ccc(Cl)cc12 96.5, H-Cl in Cl (hydrogen chloride) 103.0; ΔH 171.6 - 199.5 = -27.9 kcal/mol

C#CCC(CCN)C1CC1 + S (hydrogen sulfide) → NCCS + C#CCCC1CC1; broken C-C in C#CCC(CCN)C1CC1 88.8, S-H in S (hydrogen sulfide) 90.9; formed C-S in NCCS 75.9, C-H in C#CCCC1CC1 98.6; ΔH 179.7 - 174.5 = 5.2 kcal/mol

CC(CCBr)Cc1ccccc1 + [H][H] (hydrogen) → CCCCBr + Cc1ccccc1 (toluene); broken C-C in CC(CCBr)Cc1ccccc1 76.6, H-H in [H][H] (hydrogen) 104.1; formed C-H in CCCCBr 99.0, C-H in Cc1ccccc1 (toluene) 89.5; ΔH 180.7 - 188.5 = -7.8 kcal/mol